# Geometry and vibrations, calculated (isolated molecules, Å, at the energy minimum)

## CCCC[C@@]1(O)CC[C@H](C=O)N1[C@@H](O)OC, C11H21NO4

Frequencies (harmonic, cm-1): 27, 43, 53, 76, 86, 96, 107, 126, 158, 174, 185, 223, 250, 256, 276, 304, 311, 321, 344, 362, 386, 416, 446, 461, 484, 550, 598, 620, 633, 716, 748, 788, 801, 862, 914, 922, 938, 955, 964, 994, 1014, 1034, 1057, 1077, 1084, 1094, 1104, 1119, 1132, 1158, 1169, 1187, 1197, 1208, 1223, 1240, 1259, 1273, 1289, 1318, 1327, 1331, 1340, 1344, 1350, 1363, 1378, 1400, 1407, 1415, 1416, 1423, 1454, 1480, 1483, 1491, 1497, 1498, 1502, 1508, 1512, 1518, 1522, 1776, 2918, 3014, 3018, 3026, 3033, 3042, 3056, 3057, 3058, 3065, 3068, 3077, 3095, 3096, 3107, 3114, 3115, 3132, 3149, 3781, 3801
Zero-point energy: 848.0 kJ/mol
Entropy at 298.15 K (vibrations below 60 cm^-1 counted as 60): 567.1 J/(mol K)
Rotational constants (GHz): 0.636, 0.398, 0.344

37
CCCC[C@@]1(O)CC[C@H](C=O)N1[C@@H](O)OC C11H21NO4
C -1.2883 3.2488 -1.9821
C -1.4986 2.5555 -0.6444
C -1.1768 1.0685 -0.7035
C -1.4164 0.3915 0.6373
C -0.9645 -1.0632 0.7513
O -1.4290 -1.4666 2.0256
C -1.4759 -1.9660 -0.3757
C -0.3761 -1.9593 -1.4363
C 0.9225 -1.6816 -0.6581
C 1.7553 -2.9358 -0.5100
O 2.9480 -2.9844 -0.6919
N 0.4787 -1.2963 0.6753
C 1.3467 -0.4771 1.4612
O 2.5169 -1.1388 1.8359
O 1.6436 0.7002 0.7492
C 2.3188 1.6622 1.5423
H -1.5139 4.3125 -1.9220
H -1.9281 2.8142 -2.7507
H -0.2545 3.1433 -2.3132
H -2.5315 2.6909 -0.3136
H -0.8666 3.0212 0.1161
H -0.1333 0.9488 -1.0005
H -1.7954 0.6039 -1.4771
H -0.9147 0.9581 1.4244
H -2.4823 0.4076 0.8750
H -1.0144 -2.3146 2.2123
H -2.4397 -1.6327 -0.7550
H -1.6073 -2.9663 0.0383
H -0.3229 -2.9032 -1.9792
H -0.5346 -1.1710 -2.1668
H 1.5358 -0.9132 -1.1334
H 1.1902 -3.8282 -0.1793
H 0.8307 -0.2354 2.3931
H 3.0179 -1.3560 1.0418
H 3.2982 1.3030 1.8548
H 2.4308 2.5506 0.9283
H 1.7305 1.9090 2.4307

## C=C[C@@H](O/C=C/C(C)C)c1ccc(N)cc1, C14H19NO

Frequencies (harmonic, cm-1): 24, 31, 38, 65, 96, 100, 133, 169, 199, 210, 229, 253, 271, 275, 293, 332, 358, 392, 412, 419, 452, 466, 520, 536, 578, 627, 648, 654, 666, 743, 816, 823, 829, 845, 868, 880, 929, 944, 948, 956, 962, 972, 974, 986, 1002, 1018, 1033, 1091, 1132, 1139, 1143, 1158, 1193, 1208, 1219, 1231, 1290, 1296, 1305, 1320, 1343, 1346, 1352, 1356, 1375, 1394, 1400, 1418, 1447, 1472, 1492, 1496, 1507, 1515, 1557, 1636, 1657, 1674, 1691, 1710, 2992, 3025, 3025, 3029, 3096, 3102, 3115, 3117, 3156, 3158, 3170, 3170, 3174, 3179, 3185, 3194, 3256, 3567, 3669
Zero-point energy: 789.0 kJ/mol
Entropy at 298.15 K (vibrations below 60 cm^-1 counted as 60): 546.7 J/(mol K)
Rotational constants (GHz): 0.554, 0.384, 0.259

35
C=C[C@@H](O/C=C/C(C)C)c1ccc(N)cc1 C14H19NO
C 2.3438 0.1157 3.6092
C 2.4426 0.1811 2.2845
C 1.3720 -0.2281 1.3144
O 0.2593 -0.6900 2.0618
C -0.7016 -1.3736 1.3824
C -0.7564 -1.6611 0.0812
C -1.8910 -2.4377 -0.5203
C -1.3869 -3.7407 -1.1374
C -2.6151 -1.5963 -1.5695
C 1.0104 0.9281 0.4068
C 1.5342 1.0232 -0.8768
C 1.2329 2.1044 -1.6968
C 0.3884 3.1168 -1.2427
N 0.0222 4.1716 -2.0832
C -0.1413 3.0214 0.0474
C 0.1735 1.9444 0.8610
H 1.4531 -0.2658 4.0849
H 3.1587 0.4455 4.2366
H 3.3396 0.5714 1.8184
H 1.7525 -1.0513 0.6966
H -1.4816 -1.6889 2.0632
H 0.0106 -1.3180 -0.6023
H -2.5976 -2.6831 0.2777
H -2.2036 -4.2975 -1.5976
H -0.6479 -3.5299 -1.9128
H -0.9151 -4.3732 -0.3869
H -3.4406 -2.1524 -2.0151
H -1.9270 -1.3177 -2.3699
H -3.0076 -0.6789 -1.1335
H 2.1823 0.2395 -1.2513
H 1.6415 2.1567 -2.6979
H 0.6946 4.3769 -2.8030
H -0.2545 5.0075 -1.5963
H -0.8040 3.7973 0.4090
H -0.2403 1.8826 1.8585

## C=C[C@@H](O/C=C\C(C)C)c1ccc(N)cc1, C14H19NO

Frequencies (harmonic, cm-1): 8, 22, 28, 52, 68, 77, 123, 160, 209, 225, 233, 254, 256, 277, 323, 351, 366, 368, 408, 413, 434, 452, 534, 556, 584, 627, 646, 659, 722, 743, 765, 807, 829, 844, 847, 865, 930, 936, 941, 950, 956, 968, 974, 975, 1011, 1028, 1033, 1091, 1120, 1140, 1143, 1173, 1191, 1199, 1205, 1234, 1271, 1296, 1305, 1312, 1327, 1339, 1353, 1357, 1364, 1399, 1416, 1441, 1464, 1470, 1493, 1496, 1508, 1516, 1557, 1634, 1656, 1674, 1695, 1721, 3004, 3025, 3027, 3056, 3096, 3103, 3110, 3118, 3145, 3148, 3163, 3166, 3170, 3172, 3181, 3192, 3239, 3567, 3669
Zero-point energy: 788.0 kJ/mol
Entropy at 298.15 K (vibrations below 60 cm^-1 counted as 60): 552.6 J/(mol K)
Rotational constants (GHz): 0.669, 0.315, 0.234

35
C=C[C@@H](O/C=C\C(C)C)c1ccc(N)cc1 C14H19NO
C 1.1640 3.9334 -0.7236
C 0.4437 2.8648 -0.3929
C 0.9782 1.4673 -0.4232
O 0.7934 0.9329 0.8869
C 1.4128 -0.2688 1.0878
C 1.0347 -1.1068 2.0510
C -0.1243 -0.8950 2.9773
C 0.3625 -0.7003 4.4124
C -1.0897 -2.0755 2.8942
C 0.2715 0.6298 -1.4649
C 0.7517 0.5756 -2.7701
C 0.0844 -0.1461 -3.7496
C -1.0884 -0.8373 -3.4402
N -1.7279 -1.6198 -4.4047
C -1.5691 -0.7896 -2.1304
C -0.8973 -0.0626 -1.1577
H 2.2035 3.8408 -1.0102
H 0.7354 4.9246 -0.7197
H -0.5972 2.9598 -0.1061
H 2.0498 1.4989 -0.6522
H 2.2499 -0.4778 0.4309
H 1.6212 -2.0100 2.1725
H -0.6459 0.0108 2.6631
H -0.4785 -0.5558 5.0914
H 0.9180 -1.5782 4.7476
H 1.0203 0.1640 4.4876
H -0.5860 -2.9995 3.1845
H -1.4668 -2.2048 1.8801
H -1.9382 -1.9321 3.5639
H 1.6587 1.1080 -3.0292
H 0.4772 -0.1843 -4.7575
H -1.5696 -1.3193 -5.3518
H -2.7072 -1.7711 -4.2295
H -2.4698 -1.3326 -1.8732
H -1.2751 -0.0433 -0.1444

## N#C[C@@H]1CCC[C@@H]([N+](=O)[O-])N1, C6H9N3O2

Frequencies (harmonic, cm-1): 35, 85, 128, 146, 214, 290, 327, 368, 395, 448, 484, 534, 546, 571, 615, 741, 793, 826, 856, 879, 914, 949, 968, 1076, 1083, 1098, 1121, 1176, 1232, 1240, 1298, 1327, 1337, 1363, 1374, 1391, 1396, 1403, 1415, 1482, 1494, 1506, 1529, 1609, 2299, 3014, 3034, 3059, 3071, 3104, 3110, 3116, 3143, 3564
Zero-point energy: 422.1 kJ/mol
Entropy at 298.15 K (vibrations below 60 cm^-1 counted as 60): 407.4 J/(mol K)
Rotational constants (GHz): 1.995, 0.825, 0.674

20
N#C[C@@H]1CCC[C@@H]([N+](=O)[O-])N1 C6H9N3O2
N -0.8594 3.1892 -2.0920
C -0.4756 2.2544 -1.5313
C 0.0205 1.0621 -0.8340
C -0.5205 -0.2092 -1.4842
C -0.0722 -1.4211 -0.6790
C -0.5415 -1.2941 0.7639
C -0.0800 0.0196 1.3678
N 1.4537 -0.0823 1.6413
O 1.8429 -1.0729 2.2335
O 2.1579 0.8451 1.2759
N -0.4125 1.1352 0.5634
H 1.1129 1.0702 -0.9179
H -1.6098 -0.1532 -1.5071
H -0.1633 -0.2608 -2.5114
H -0.4686 -2.3346 -1.1191
H 1.0180 -1.5026 -0.7082
H -1.6311 -1.2899 0.8023
H -0.1813 -2.1145 1.3779
H -0.4775 0.1576 2.3711
H -0.1127 2.0017 0.9869

## N#C[C@@H]1CCC[C@H]([N+](=O)[O-])N1, C6H9N3O2

Frequencies (harmonic, cm-1): 50, 86, 104, 167, 195, 291, 330, 370, 411, 454, 479, 538, 582, 592, 655, 739, 780, 838, 844, 878, 907, 930, 953, 1051, 1083, 1090, 1133, 1178, 1188, 1242, 1304, 1326, 1344, 1357, 1372, 1393, 1400, 1401, 1420, 1476, 1491, 1508, 1530, 1613, 2282, 3051, 3057, 3062, 3086, 3097, 3107, 3116, 3141, 3562
Zero-point energy: 422.5 kJ/mol
Entropy at 298.15 K (vibrations below 60 cm^-1 counted as 60): 405.9 J/(mol K)
Rotational constants (GHz): 1.465, 1.219, 0.934

20
N#C[C@@H]1CCC[C@H]([N+](=O)[O-])N1 C6H9N3O2
N -0.5024 2.4533 1.7233
C -0.6255 1.3207 1.5244
C -0.7480 -0.1379 1.2840
C 0.6323 -0.7861 1.3794
C 1.4894 -0.3726 0.1913
C 0.7920 -0.7508 -1.1090
C -0.6231 -0.2158 -1.1697
N -0.6316 1.3037 -1.5142
O -1.7000 1.8680 -1.3456
O 0.3764 1.8143 -1.9676
N -1.3708 -0.4824 0.0115
H -1.3924 -0.5301 2.0697
H 0.4853 -1.8670 1.3801
H 1.0982 -0.5029 2.3217
H 2.4619 -0.8597 0.2418
H 1.6677 0.7044 0.2177
H 0.7104 -1.8367 -1.1803
H 1.3464 -0.3963 -1.9729
H -1.1634 -0.6263 -2.0213
H -2.3027 -0.0996 -0.0644